Computed electron affinities of radicals (gas phase, 298.15 K, ±0.7 kcal/mol):

| radical | anion | electron affinity (kcal/mol) |
| --- | --- | --- |
| CN(C)c1cccc(Cl)c1[N]S(=O)(=O)c1ccccn1 | CN(C)c1cccc(Cl)c1[N-]S(=O)(=O)c1ccccn1 | 72.0 |